## Calculated tautomeric equilibria (gas phase, 298.15 K, from a machine-learned potential, ±0.4 kcal/mol)

{"tautomer_a": "C=C(O)CC(C)(O)OC", "tautomer_b": "COC(C)(O)CC(C)=O", "delta_h_a_to_b_kcal_per_mol": -10.9, "delta_g_a_to_b_kcal_per_mol": -11.4, "b_at_equilibrium": ">99"}
{"tautomer_a": "COC(C)(O)C=C(C)O", "tautomer_b": "COC(C)(O)CC(C)=O", "delta_h_a_to_b_kcal_per_mol": -9.6, "delta_g_a_to_b_kcal_per_mol": -9.6, "b_at_equilibrium": ">99"}